Vibrations of OC/C=C\C(F)F, C4H6F2O, computed (gas phase, harmonic)

Vibrational wavenumbers, cm⁻¹: 58, 118, 175, 255, 334, 414, 437, 513, 575, 720, 768, 898, 970, 1018, 1027, 1078, 1135, 1144, 1228, 1253, 1360, 1394, 1401, 1428, 1452, 1498, 1722, 3010, 3078, 3153, 3156, 3194, 3826
Zero-point energy: 261.9 kJ/mol
Entropy at 298.15 K (vibrations below 60 cm^-1 counted as 60): 354.5 J/(mol K)
Rotational constants (GHz): 4.705, 1.769, 1.448